Electron affinities of radicals, computed (gas phase, 298.15 K, ±0.5 kcal/mol)

radical: anion | electron affinity (kcal/mol)
CSCOC(=O)[C]1CC1: CSCOC(=O)[C-]1CC1 | 45.5